# Bonds broken and formed, calculated (gas phase, 298.15 K, bond dissociation enthalpies in kJ/mol, from a machine-learned potential, ±2 kJ/mol)

C#Cc1ccnc(Cl)n1 + ClCl (chlorine) → Clc1ccnc(Cl)n1 + C#CCl (chloroacetylene): ΔH -48 kJ/mol
  broken: C-C in C#Cc1ccnc(Cl)n1 555, Cl-Cl in ClCl (chlorine) 242
  formed: C-Cl in Clc1ccnc(Cl)n1 386, C-Cl in C#CCl (chloroacetylene) 459

O=C(CC(F)(F)F)c1ccccc1 + C (methane) → CC(=O)c1ccccc1 (acetophenone) + CC(F)(F)F: ΔH -13 kJ/mol
  broken: C-C in O=C(CC(F)(F)F)c1ccccc1 348, C-H in C (methane) 438
  formed: C-C in CC(=O)c1ccccc1 (acetophenone) 355, C-H in CC(F)(F)F 444